Isomers (calculated, isolated molecules, 298.15 K, ±0.012 eV):

C11H13NO3

isomer: enthalpy above the lowest of these (eV)
C=C[C@@H](NC(C)=O)O/C=C/c1ccco1: 0.029
C=C[C@@H](NC(C)=O)O/C=C\c1ccco1: 0.000

C13H22N5O2PS

C[P@@]([C@@H]1C[C@H]2C[C@@]2(SCOc2cncnn2)C1)[C@@H](CO)NN: 0.009
C[P@@]([C@H]1C[C@@H]2C[C@]2(SCOc2cncnn2)C1)[C@H](CO)NN: 0.000